**Computed effects of one substituent (gas phase, 298.15 K, ±2 kJ/mol)**

Bond dissociation enthalpy

| substituent | molecule | product | bond dissociation enthalpy (kJ/mol) |
| --- | --- | --- | --- |
| nitro | O=[N+]([O-])CCCCCC(F)(F)F | [CH2]CCC[N+](=O)[O-] + [CH2]C(F)(F)F | 388.2 |
| vinyl | C=CCCCCCC(F)(F)F | [CH2]CCCC=C + [CH2]C(F)(F)F | 389.9 |
| formyl | O=CCCCCCC(F)(F)F | [CH2]CCCC=O + [CH2]C(F)(F)F | 390.3 |
| benzyl | FC(F)(F)CCCCCCc1ccccc1 | [CH2]C(F)(F)F + [CH2]CCCCc1ccccc1 | 389.9 |
| aminomethyl | NCCCCCCC(F)(F)F | [CH2]CCCCN + [CH2]C(F)(F)F | 389.8 |
| hydroxymethyl | OCCCCCCC(F)(F)F | [CH2]CCCCO + [CH2]C(F)(F)F | 390.2 |
| bromo | FC(F)(F)CCCCCBr | [CH2]C(F)(F)F + [CH2]CCCBr | 388.4 |
| methoxycarbonyl | COC(=O)CCCCCC(F)(F)F | [CH2]CCCC(=O)OC + [CH2]C(F)(F)F | 388.2 |

| substituent | molecule | product | bond dissociation enthalpy (kJ/mol) |
| --- | --- | --- | --- |
| chloro | CC(Cl)CCCl | [CH2]C(C)Cl + [CH2]Cl | 372.4 |
| methylthio | CSC(C)CCCl | [CH2]C(C)SC + [CH2]Cl | 368.1 |
| H | CCCCCl | [CH2]CC + [CH2]Cl | 370.8 |
| acetyl | CC(=O)C(C)CCCl | [CH2]C(C)C(C)=O + [CH2]Cl | 378.4 |
| carboxy | CC(CCCl)C(=O)O | [CH2]C(C)C(=O)O + [CH2]Cl | 375.7 |
| aminomethyl | CC(CN)CCCl | [CH2]C(C)CN + [CH2]Cl | 372.3 |
| ethyl | CCC(C)CCCl | [CH2]C(C)CC + [CH2]Cl | 370.5 |
| fluoro | CC(F)CCCl | [CH2]C(C)F + [CH2]Cl | 377.5 |

Proton affinity

| substituent | molecule | product | proton affinity (kJ/mol) |
| --- | --- | --- | --- |
| methoxycarbonyl | COC(=O)c1nccc(Cl)n1 | COC(=O)c1nccc(Cl)[nH+]1 | 890.6 |
| formyl | O=Cc1nccc(Cl)n1 | O=Cc1nccc(Cl)[nH+]1 | 867.6 |
| cyclopropyl | Clc1ccnc(C2CC2)n1 | Clc1ccnc(C2CC2)[nH+]1 | 888.6 |
| methylsulfonyl | CS(=O)(=O)c1nccc(Cl)n1 | CS(=O)(=O)c1nccc(Cl)[nH+]1 | 857.6 |
| tert-butyl | CC(C)(C)c1nccc(Cl)n1 | CC(C)(C)c1nccc(Cl)[nH+]1 | 904.0 |
| methylthio | CSc1nccc(Cl)n1 | CSc1nccc(Cl)[nH+]1 | 889.4 |
| acetyl | CC(=O)c1nccc(Cl)n1 | CC(=O)c1nccc(Cl)[nH+]1 | 891.2 |
| ethynyl | C#Cc1nccc(Cl)n1 | C#Cc1nccc(Cl)[nH+]1 | 871.9 |